## Calculated reaction energies (isolated molecules, 298.15 K, machine-learned potential, ±3 kJ/mol)

reaction: type; reaction enthalpy (kJ/mol); Gibbs energy of reaction (kJ/mol)
CC1CCC(Cc2ccccc2)CC1 + CN = NCC1CCC(Cc2ccccc2)CC1 + C: reverse of the exchange of groups with methane; -17; -9
NCC1CCC(Cc2cccc([N+](=O)[O-])c2)CC1 + O = NCC1CCC(Cc2ccccc2)CC1 + O[N+](=O)[O-]: reverse of the nitration of the aromatic ring with nitric acid; 130; 123
NC(Cl)C1CCC(Cc2ccccc2)CC1 + Cl = NCC1CCC(Cc2ccccc2)CC1 + ClCl: reverse of the chlorination of a saturated carbon; 152; 148
NCC1CCC(Cc2ccccc2[N+](=O)[O-])CC1 + O = NCC1CCC(Cc2ccccc2)CC1 + O[N+](=O)[O-]: reverse of the nitration of the aromatic ring with nitric acid; 117; 109
NCC1CCC(Cl)(Cl)CC1 + Cl = NCC1CCC(Cl)CC1 + ClCl: reverse of the chlorination of a saturated carbon; 123; 119
NCC1CC=CCC1 + Cl = NCC1CCC(Cl)CC1: reverse of the loss of hydrogen chloride; -70; -24
CC1CCC(Cl)CC1 + CN = NCC1CCC(Cl)CC1 + C: reverse of the exchange of groups with methane; -18; -10
NCC1CCC(O)CC1 + Cl = NCC1CCC(Cl)CC1 + O: reverse of the exchange of chlorine for hydroxyl; -25; -27
O=C(O)C1CCC(Cl)(C2CC2)CC1 + Cl = O=C(O)C1CCC(C2CC2)CC1 + ClCl: reverse of the chlorination of a saturated carbon; 137; 131
COC(=O)C1CCC(C2CC2)CC1 + O = O=C(O)C1CCC(C2CC2)CC1 + CO: reverse of the esterification with methanol; 20; 15
CC(C)C1CCC(C(=O)O)CC1 = O=C(O)C1CCC(C2CC2)CC1 + [H][H]: reverse of the opening of the three-membered ring with hydrogen; 149; 115
C1CCC(C2CC2)CC1 + O=C=O = O=C(O)C1CCC(C2CC2)CC1: reverse of the loss of carbon dioxide; 21; 66